Computed forces (±0.014 nN), one bond to hydrogen stretched or pressed. Atoms in the order of the SMILES, hydrogens last

| molecule | bond | relaxed length (pm) | length (pm) | force on H, away from its neighbour (nN) | energy above the relaxed shape (zJ) |
| --- | --- | --- | --- | --- | --- |
| Cc1ccc(C[C@H](O)P(C)C)cc1 | C7–H21 | 109.9 | 120.9 | -3.911 | 24 |
| Fc1ccc(/C=C/OCBr)cc1 | C9–H17 | 108.7 | 100.0 | 6.010 | 24 |
| NC(=O)/C=C\c1cccs1 | N1–H11 | 100.1 | 130.1 | -9.394 | 192 |
| C[C@H]1CC[C@H](C)C1=O | C6–H20 | 108.9 | 100.2 | 6.003 | 24 |